**Computed tautomeric equilibria (isolated molecules, 298.15 K, ±0.6 kcal/mol)**

| tautomer A | tautomer B | ΔH (A to B) (kcal/mol) | ΔG (A to B) (kcal/mol) |
| --- | --- | --- | --- |
| N#Cc1ccc(NC(O)=NBr)cc1 | N#Cc1ccc(NC(=O)NBr)cc1 | -7.6 | -7.6 |
| N#Cc1ccc(N=C(O)NBr)cc1 | N#Cc1ccc(NC(=O)NBr)cc1 | -15.6 | -15.6 |